**Calculated reaction energies (gas phase, 298.15 K, ±0.6 kcal/mol)**

reaction: type; heat of reaction (kcal/mol)
COC(=O)n1ccnn1 + O[N+](=O)[O-] (nitric acid) → COC(=O)n1cc([N+](=O)[O-])nn1 + O (water): nitration of the aromatic ring with nitric acid; -22.4
COC(=O)n1ccnn1 + ClCl (chlorine) → COC(=O)n1cc(Cl)nn1 + Cl (hydrogen chloride): chlorination of the aromatic ring; -25.3
COC(=O)n1ccnn1 + O[N+](=O)[O-] (nitric acid) → COC(=O)n1nncc1[N+](=O)[O-] + O (water): nitration of the aromatic ring with nitric acid; -14.6
COC(=O)n1ccnn1 + O (water) → CO (methanol) + O=C(O)n1ccnn1: hydrolysis of the C(=O)-O bond; 2.9
COC(=O)n1ccnn1 + ClCl (chlorine) → COC(=O)n1nncc1Cl + Cl (hydrogen chloride): chlorination of the aromatic ring; -20.8
COC(=O)n1ccnn1 + ClCl (chlorine) → O=C(OCCl)n1ccnn1 + Cl (hydrogen chloride): chlorination of a saturated carbon; -26.8
COC(=O)n1cncn1 + ClCl (chlorine) → COC(=O)n1ncnc1Cl + Cl (hydrogen chloride): chlorination of the aromatic ring; -22.6
COC(=O)n1cncn1 + O (water) → CO (methanol) + O=C(O)n1cncn1: hydrolysis of the C(=O)-O bond; 2.9
COC(=O)n1cncn1 + O[N+](=O)[O-] (nitric acid) → COC(=O)n1cnc([N+](=O)[O-])n1 + O (water): nitration of the aromatic ring with nitric acid; -20.3
COC(=O)n1cncn1 + ClCl (chlorine) → COC(=O)n1cnc(Cl)n1 + Cl (hydrogen chloride): chlorination of the aromatic ring; -26.4
COC(=O)n1cncn1 + O[N+](=O)[O-] (nitric acid) → COC(=O)n1ncnc1[N+](=O)[O-] + O (water): nitration of the aromatic ring with nitric acid; -14.5
COC(=O)n1cncn1 + ClCl (chlorine) → O=C(OCCl)n1cncn1 + Cl (hydrogen chloride): chlorination of a saturated carbon; -26.8
COC(=O)n1nccn1 + ClCl (chlorine) → O=C(OCCl)n1nccn1 + Cl (hydrogen chloride): chlorination of a saturated carbon; -27.1
COC(=O)n1nccn1 + ClCl (chlorine) → COC(=O)n1ncc(Cl)n1 + Cl (hydrogen chloride): chlorination of the aromatic ring; -25.8
COC(=O)n1nccn1 + O (water) → CO (methanol) + O=C(O)n1nccn1: hydrolysis of the C(=O)-O bond; 3.3
COC(=O)n1nccn1 + O[N+](=O)[O-] (nitric acid) → COC(=O)n1ncc([N+](=O)[O-])n1 + O (water): nitration of the aromatic ring with nitric acid; -22.0
COC(=O)n1ncnn1 + ClCl (chlorine) → O=C(OCCl)n1ncnn1 + Cl (hydrogen chloride): chlorination of a saturated carbon; -26.4
COC(=O)n1ncnn1 + O[N+](=O)[O-] (nitric acid) → COC(=O)n1nnc([N+](=O)[O-])n1 + O (water): nitration of the aromatic ring with nitric acid; -16.7
COC(=O)n1ncnn1 + ClCl (chlorine) → COC(=O)n1nnc(Cl)n1 + Cl (hydrogen chloride): chlorination of the aromatic ring; -24.6
COC(=O)n1ncnn1 + O (water) → CO (methanol) + O=C(O)n1ncnn1: hydrolysis of the C(=O)-O bond; 4.7
COC(C)c1cnsn1 + C (methane) → CCOC + Cc1cnsn1: exchange of groups with methane; 4.8
COC(C)c1cnsn1 + ClCl (chlorine) → COC(C)(Cl)c1cnsn1 + Cl (hydrogen chloride): chlorination of a saturated carbon; -31.7
COC(C)c1cnsn1 + ClCl (chlorine) → COC(C)c1nsnc1Cl + Cl (hydrogen chloride): chlorination of the aromatic ring; -26.6
COC(C)c1cnsn1 + ClCl (chlorine) → COC(CCl)c1cnsn1 + Cl (hydrogen chloride): chlorination of a saturated carbon; -26.4
COC(C)c1cnsn1 + C (methane) → CC (ethane) + COCc1cnsn1: exchange of groups with methane; 7.1
COC(C)c1cnsn1 + O[N+](=O)[O-] (nitric acid) → COC(C)c1nsnc1[N+](=O)[O-] + O (water): nitration of the aromatic ring with nitric acid; -21.8
COC(C)c1nnco1 + ClCl (chlorine) → COC(C)c1nnc(Cl)o1 + Cl (hydrogen chloride): chlorination of the aromatic ring; -24.6
COC(C)c1nnco1 + O[N+](=O)[O-] (nitric acid) → COC(C)c1nnc([N+](=O)[O-])o1 + O (water): nitration of the aromatic ring with nitric acid; -15.9
COC(C)c1nnco1 + ClCl (chlorine) → CC(OCCl)c1nnco1 + Cl (hydrogen chloride): chlorination of a saturated carbon; -31.5
COC(C)c1nnco1 + ClCl (chlorine) → COC(CCl)c1nnco1 + Cl (hydrogen chloride): chlorination of a saturated carbon; -26.3
COC(C)c1nnco1 + C (methane) → CCOC + Cc1nnco1: exchange of groups with methane; 2.8
COC1(Br)CCOC1 + Cl (hydrogen chloride) → COC1(Cl)CCOC1 + Br (hydrogen bromide): exchange of bromine for chlorine; 1.4
COC1(Br)CCOC1 → COC1=CCOC1 + Br (hydrogen bromide): loss of hydrogen bromide; 15.7
COC1(Br)CCOC1 + N (ammonia) → COC1(N)CCOC1 + Br (hydrogen bromide): exchange of bromine for amino; 1.5
COC1(Br)CCOC1 + ClCl (chlorine) → COC1(Br)COCC1Cl + Cl (hydrogen chloride): chlorination of a saturated carbon; -28.4
COC1(Br)CCOC1 → COC1=COCC1 + Br (hydrogen bromide): loss of hydrogen bromide; 17.0
COC1(Br)CCOC1 + ClCl (chlorine) → COC1(Br)COC(Cl)C1 + Cl (hydrogen chloride): chlorination of a saturated carbon; -32.8
COC1(C(C)C)CCC1 + [H][H] (hydrogen) → CCCC(OC)C(C)C: opening of the four-membered ring with hydrogen; -31.4
COC1(C(C)C)CCC1 + C (methane) → CC (ethane) + CCC1(OC)CCC1: exchange of groups with methane; 2.7
COC1(C(C)C)CCC1 + [H][H] (hydrogen) → CCC(C)(OC)C(C)C: opening of the four-membered ring with hydrogen; -32.6
COC1(C(C)C)CCC1 + ClCl (chlorine) → COC1(C(C)C)CCC1Cl + Cl (hydrogen chloride): chlorination of a saturated carbon; -29.6
COC1(C(C)C)CCC1 + ClCl (chlorine) → COC1(C(C)(C)Cl)CCC1 + Cl (hydrogen chloride): chlorination of a saturated carbon; -32.1
COC1(C(F)(F)F)CO1 + ClCl (chlorine) → COC1(C(F)(F)F)OC1Cl + Cl (hydrogen chloride): chlorination of a saturated carbon; -27.6
COC1(C(F)(F)F)CO1 + ClCl (chlorine) → FC(F)(F)C1(OCCl)CO1 + Cl (hydrogen chloride): chlorination of a saturated carbon; -28.1
COC1(C(F)(F)F)CO1 + O (water) → COC(O)(CO)C(F)(F)F: opening of the epoxide with water; -26.8
COC1(C(F)(F)F)CO1 + C (methane) → COC1(C)CO1 + FC(F)F (fluoroform): exchange of groups with methane; 1.1
COC1(C(N)=O)CCC1 + [H][H] (hydrogen) → CCC(C)(OC)C(N)=O: opening of the four-membered ring with hydrogen; -34.4
COC1(C(N)=O)CCC1 + ClCl (chlorine) → NC(=O)C1(OCCl)CCC1 + Cl (hydrogen chloride): chlorination of a saturated carbon; -29.0
COC1(C(N)=O)CCC1 + ClCl (chlorine) → COC1(C(N)=O)CCC1Cl + Cl (hydrogen chloride): chlorination of a saturated carbon; -29.2
COC1(C(N)=O)CCC1 + O (water) → COC1(C(=O)O)CCC1 + N (ammonia): hydrolysis of the C(=O)-N bond; 4.0
COC1(C(N)=O)CCC1 + C (methane) → COC1(C)CCC1 + NC=O (formamide): exchange of groups with methane; 9.1
COC1(C(N)=O)CCC1 + [H][H] (hydrogen) → CCCC(OC)C(N)=O: opening of the four-membered ring with hydrogen; -31.3
COC1(C)CCCC1 + ClCl (chlorine) → COC1(C)CCC(Cl)C1 + Cl (hydrogen chloride): chlorination of a saturated carbon; -32.1
COC1(C)CCCC1 + ClCl (chlorine) → CC1(OCCl)CCCC1 + Cl (hydrogen chloride): chlorination of a saturated carbon; -32.6
COC1(C)CCCSC1 + ClCl (chlorine) → COC1(CCl)CCCSC1 + Cl (hydrogen chloride): chlorination of a saturated carbon; -27.6
COC1(C)CCCSC1 + OO (hydrogen peroxide) → COC1(C)CCCS(=O)C1 + O (water): oxidation of the sulfur atom with hydrogen peroxide; -51.5
COC1(C)CCCSC1 + ClCl (chlorine) → CC1(OCCl)CCCSC1 + Cl (hydrogen chloride): chlorination of a saturated carbon; -31.4